Computed conformers (isolated molecules, atoms numbered as in the SMILES, hydrogens last, machine-learned potential, ±0.1 kcal/mol)

**CCc1cccc2cc(C(N)=O)[nH]c12**

{"conformer": "1", "shape": "C1-C2-C3-C4 -104°; C8-C9-C10-N11 -1°; C9-C10-N11-H24 -174°", "delta_e_kcal_per_mol": 0.00}
{"conformer": "2", "shape": "C1-C2-C3-C4 0°; C8-C9-C10-N11 -1°; C9-C10-N11-H24 -173°", "delta_e_kcal_per_mol": 0.34}
{"conformer": "3", "shape": "C1-C2-C3-C4 -103°; C8-C9-C10-N11 -161°; C9-C10-N11-H24 171°", "delta_e_kcal_per_mol": 4.45}

**O=C(Nc1ccc(S)nn1)N[C@]1(/C(O)=C\c2ccco2)CCOC1**

{"conformer": "1", "shape": "O1-C2-N3-C4 -164°; C2-N3-C4-C5 167°; C6-C7-S8-H28 -3°; O1-C2-N11-C12 12°; C2-N11-C12-C13 54°; hydrogen bond N11-H···N10 1.90 Å; hydrogen bond O14-H···O1 1.94 Å", "delta_e_kcal_per_mol": 0.00}
{"conformer": "2", "shape": "O1-C2-N3-C4 -3°; C2-N3-C4-C5 -1°; C6-C7-S8-H28 179°; O1-C2-N11-C12 -14°; C2-N11-C12-C13 66°; hydrogen bond O14-H···O1 1.79 Å", "delta_e_kcal_per_mol": 1.58}
{"conformer": "3", "shape": "O1-C2-N3-C4 17°; C2-N3-C4-C5 -25°; C6-C7-S8-H28 -179°; O1-C2-N11-C12 -13°; C2-N11-C12-C13 -57°", "delta_e_kcal_per_mol": 2.46}
{"conformer": "4", "shape": "O1-C2-N3-C4 20°; C2-N3-C4-C5 -27°; C6-C7-S8-H28 -1°; O1-C2-N11-C12 -12°; C2-N11-C12-C13 -57°", "delta_e_kcal_per_mol": 4.84}
{"conformer": "5", "shape": "O1-C2-N3-C4 -3°; C2-N3-C4-C5 21°; C6-C7-S8-H28 180°; O1-C2-N11-C12 11°; C2-N11-C12-C13 162°", "delta_e_kcal_per_mol": 4.97}

**CP(C)c1nccc(-c2ccco2)n1**

{"conformer": "1", "shape": "C1-P2-C4-N5 -145°; C7-C8-C9-C10 -180°", "delta_e_kcal_per_mol": 0.00}
{"conformer": "2", "shape": "C1-P2-C4-N5 47°; C7-C8-C9-C10 2°", "delta_e_kcal_per_mol": 2.51}